## Bonds broken and formed (calculated, gas phase, 298.15 K, bond dissociation enthalpies in kcal/mol, from a machine-learned potential, ±0.5 kcal/mol)

CN(C=CP(C)C)CC1CO1 + C -> CC=CP(C)C + CNCC1CO1: ΔH 6.5 kcal/mol
  broken: C-N in CN(C=CP(C)C)CC1CO1 97.6, C-H in C 104.7
  formed: C-C in CC=CP(C)C 100.5, N-H in CNCC1CO1 95.3